Reaction enthalpies from bond strengths, calculated (isolated molecules, 298.15 K, bond dissociation enthalpies in kJ/mol, ±3 kJ/mol):

BCCl + [H][H] → Cl + BC: ΔH -74 kJ/mol
  broken: Cl-C in BCCl 318, H-H in [H][H] 435
  formed: Cl-H in Cl 431, C-H in BC 396

O=C1NC(=O)C(Cc2ccccc2)C1CCO + N → NC1C(=O)NC(=O)C1Cc1ccccc1 + CCO: ΔH 45 kJ/mol
  broken: C-C in O=C1NC(=O)C(Cc2ccccc2)C1CCO 364, N-H in N 449
  formed: C-N in NC1C(=O)NC(=O)C1Cc1ccccc1 342, C-H in CCO 426

NCCC(=O)ON=CC1CC1 + Br → BrC1CC1 + C=NOC(=O)CCN: ΔH 53 kJ/mol
  broken: C-C in NCCC(=O)ON=CC1CC1 450, Br-H in Br 365
  formed: C-Br in BrC1CC1 324, C-H in C=NOC(=O)CCN 438

NCCNS(=O)(=O)c1cccc(C(=O)O)c1 + OO → NO + O=C(O)c1cccc(S(=O)(=O)NCCO)c1: ΔH -88 kJ/mol
  broken: N-C in NCCNS(=O)(=O)c1cccc(C(=O)O)c1 370, O-O in OO 210
  formed: N-O in NO 266, C-O in O=C(O)c1cccc(S(=O)(=O)NCCO)c1 402